Calculated conformers of N#CCCC(N)=O (isolated molecules, atoms numbered as in the SMILES, hydrogens last, machine-learned potential, ±0.004 eV):

conformer: shape, relative energy (eV)
1: C2-C3-C4-C5 -180°; C3-C4-C5-N6 -180°; C4-C5-N6-H12 0°, 0.000
2: C2-C3-C4-C5 72°; C3-C4-C5-N6 -143°; C4-C5-N6-H12 15°, 0.021
3: C2-C3-C4-C5 -69°; C3-C4-C5-N6 93°; C4-C5-N6-H12 -16°, 0.029